**Computed conformers of C[Si](C)(C)[C@H]1C=CCC[C@@H]1Oc1ccccc1 (gas phase, atoms numbered as in the SMILES, hydrogens last, ±0.1 kcal/mol)**

conformer	shape	energy above the lowest (kcal/mol)
1	C1-Si2-C5-C6 168°; C9-C10-O11-C12 166°; C10-O11-C12-C13 -9°	0.00
2	C1-Si2-C5-C6 64°; C9-C10-O11-C12 81°; C10-O11-C12-C13 179°	0.32
3	C1-Si2-C5-C6 175°; C9-C10-O11-C12 78°; C10-O11-C12-C13 3°	0.99